# Conformers of O[C@@H](CO[C@H]1CCNC1)c1nnsn1 (computed, gas phase, atoms numbered as in the SMILES, hydrogens last, ±0.4 kJ/mol)

| conformer | shape | energy above the lowest (kJ/mol) |
| --- | --- | --- |
| 1 | H15-O1-C2-C3 -69°; O1-C2-C3-O4 65°; C2-C3-O4-C5 -176°; C3-O4-C5-C6 78°; O1-C2-C10-N11 166° | 0.00 |
| 2 | H15-O1-C2-C3 -62°; O1-C2-C3-O4 63°; C2-C3-O4-C5 174°; C3-O4-C5-C6 174°; O1-C2-C10-N11 171° | 2.04 |
| 3 | H15-O1-C2-C3 -71°; O1-C2-C3-O4 65°; C2-C3-O4-C5 -177°; C3-O4-C5-C6 78°; O1-C2-C10-N11 -22° | 3.99 |
| 4 | H15-O1-C2-C3 -60°; O1-C2-C3-O4 62°; C2-C3-O4-C5 169°; C3-O4-C5-C6 -66°; O1-C2-C10-N11 173° | 6.55 |
| 5 | H15-O1-C2-C3 44°; O1-C2-C3-O4 -57°; C2-C3-O4-C5 174°; C3-O4-C5-C6 78°; O1-C2-C10-N11 119°; hydrogen bond O1-H···O4 2.21 Å | 7.96 |